Computed conformers (isolated molecules, atoms numbered as in the SMILES, hydrogens last, ±0.004 eV)

**N#C[C@H]1N[C@@]2(C(=O)Nc3nn[nH]c3S(=O)(=O)CCF)CCO[C@H]12**

{"conformer": "1", "shape": "N4-C5-C6-O7 47°; C5-C6-N8-C9 -171°; C6-N8-C9-N10 -137°; N12-C13-S14-O15 -17°; C13-S14-C17-C18 160°; hydrogen bond N8-H···O22 1.93 Å", "relative_energy_ev": 0.000}
{"conformer": "2", "shape": "N4-C5-C6-O7 -85°; C5-C6-N8-C9 -167°; C6-N8-C9-N10 -138°; N12-C13-S14-O15 -22°; C13-S14-C17-C18 -80°", "relative_energy_ev": 0.092}
{"conformer": "3", "shape": "N4-C5-C6-O7 -165°; C5-C6-N8-C9 -175°; C6-N8-C9-N10 -129°; N12-C13-S14-O15 -143°; C13-S14-C17-C18 -158°", "relative_energy_ev": 0.103}
{"conformer": "4", "shape": "N4-C5-C6-O7 30°; C5-C6-N8-C9 -173°; C6-N8-C9-N10 21°; N12-C13-S14-O15 158°; C13-S14-C17-C18 81°; hydrogen bond N8-H···O15 2.19 Å; hydrogen bond N8-H···O22 2.03 Å", "relative_energy_ev": 0.156}
{"conformer": "5", "shape": "N4-C5-C6-O7 -154°; C5-C6-N8-C9 -179°; C6-N8-C9-N10 -131°; N12-C13-S14-O15 -18°; C13-S14-C17-C18 -29°", "relative_energy_ev": 0.218}

**N#C[C@H]1N[C@@]2(C(=O)Nc3nn[nH]c3S(=O)(=O)CCF)CCO[C@@H]12**

{"conformer": "1", "shape": "N4-C5-C6-O7 3°; C5-C6-N8-C9 168°; C6-N8-C9-N10 137°; N12-C13-S14-O15 23°; C13-S14-C17-C18 81°", "relative_energy_ev": 0.000}
{"conformer": "2", "shape": "N4-C5-C6-O7 -178°; C5-C6-N8-C9 -169°; C6-N8-C9-N10 -138°; N12-C13-S14-O15 -146°; C13-S14-C17-C18 -169°; hydrogen bond N8-H···N4 2.12 Å", "relative_energy_ev": 0.022}
{"conformer": "3", "shape": "N4-C5-C6-O7 -175°; C5-C6-N8-C9 -179°; C6-N8-C9-N10 -26°; N12-C13-S14-O15 -169°; C13-S14-C17-C18 -83°; hydrogen bond N8-H···N4 2.10 Å; hydrogen bond N8-H···O15 2.20 Å", "relative_energy_ev": 0.180}
{"conformer": "4", "shape": "N4-C5-C6-O7 -87°; C5-C6-N8-C9 -166°; C6-N8-C9-N10 -137°; N12-C13-S14-O15 -22°; C13-S14-C17-C18 -80°", "relative_energy_ev": 0.237}
{"conformer": "5", "shape": "N4-C5-C6-O7 170°; C5-C6-N8-C9 -176°; C6-N8-C9-N10 23°; N12-C13-S14-O15 164°; C13-S14-C17-C18 82°; hydrogen bond N8-H···N4 2.14 Å; hydrogen bond N8-H···O15 2.21 Å", "relative_energy_ev": 0.256}

**CO/C=C\C[C@H]1CO1**

{"conformer": "1", "shape": "C1-O2-C3-C4 -173°; C3-C4-C5-C6 -115°; C4-C5-C6-C7 -142°", "relative_energy_ev": 0.000}
{"conformer": "2", "shape": "C1-O2-C3-C4 170°; C3-C4-C5-C6 -122°; C4-C5-C6-C7 -144°", "relative_energy_ev": 0.000}
{"conformer": "3", "shape": "C1-O2-C3-C4 167°; C3-C4-C5-C6 119°; C4-C5-C6-C7 -28°", "relative_energy_ev": 0.001}
{"conformer": "4", "shape": "C1-O2-C3-C4 -166°; C3-C4-C5-C6 -95°; C4-C5-C6-C7 94°", "relative_energy_ev": 0.006}
{"conformer": "5", "shape": "C1-O2-C3-C4 167°; C3-C4-C5-C6 111°; C4-C5-C6-C7 91°", "relative_energy_ev": 0.009}